# Geometry and vibrations (calculated, gas phase, Å, at the energy minimum)

## CC(=O)OCC(=O)/C=C\c1ccncc1, C11H11NO3

Frequencies (harmonic, cm-1): 33, 33, 52, 70, 86, 101, 114, 164, 215, 250, 295, 324, 388, 403, 415, 461, 519, 552, 594, 606, 656, 677, 722, 747, 765, 820, 849, 859, 872, 892, 984, 997, 1006, 1008, 1008, 1036, 1072, 1091, 1103, 1114, 1150, 1218, 1236, 1244, 1276, 1287, 1306, 1364, 1397, 1413, 1425, 1444, 1464, 1480, 1487, 1529, 1596, 1641, 1676, 1762, 1806, 3068, 3078, 3135, 3144, 3151, 3173, 3177, 3184, 3185, 3192, 3213
Zero-point energy: 531.5 kJ/mol
Entropy at 298.15 K (vibrations below 60 cm^-1 counted as 60): 502.6 J/(mol K)
Rotational constants (GHz): 1.014, 0.407, 0.321

26
CC(=O)OCC(=O)/C=C\c1ccncc1
C 1.5988 0.7716 0.6690
C 2.2237 0.6819 -0.6816
H 0.1513 -0.8305 0.5831
H 2.3322 0.2253 -2.6982
O -1.2388 0.8855 1.6762
H -0.6843 1.1648 -0.7339
C 0.0673 -1.2391 -2.9890
C -0.9571 0.8050 4.0685
H -1.4439 -2.4515 -3.9119
H -2.9254 0.2835 -1.2312
H -1.8506 1.4163 4.1125
C -1.2377 -1.6568 -3.2067
C 0.9482 -0.4810 1.2366
C -0.6234 0.5118 2.6402
C 0.3107 -0.2191 -2.0676
C 1.6879 0.2338 -1.8262
H 1.7108 -1.2550 1.3114
O 0.4809 -0.2620 2.5539
C -2.0608 -0.1406 -1.7242
C -0.7932 0.3532 -1.4385
O 1.7141 1.7745 1.3349
H 0.8833 -1.7071 -3.5228
N -2.2990 -1.1295 -2.5890
H -0.1203 1.3245 4.5300
H 3.2356 1.0676 -0.7033
H -1.1104 -0.1270 4.6080

## NC(=O)[C@@H]1CN(O)CCO1, C5H10N2O3

Frequencies (harmonic, cm-1): 42, 123, 172, 190, 269, 286, 294, 340, 365, 421, 460, 464, 509, 548, 621, 628, 735, 838, 880, 920, 957, 1010, 1032, 1089, 1102, 1116, 1137, 1157, 1211, 1240, 1273, 1289, 1311, 1357, 1372, 1373, 1394, 1418, 1426, 1493, 1502, 1512, 1610, 1770, 2997, 3001, 3021, 3022, 3107, 3125, 3139, 3606, 3749, 3832
Zero-point energy: 435.8 kJ/mol
Entropy at 298.15 K (vibrations below 60 cm^-1 counted as 60): 399.9 J/(mol K)
Rotational constants (GHz): 2.418, 0.939, 0.723

20
NC(=O)[C@@H]1CN(O)CCO1
H 2.9121 -1.6450 1.1772
N -1.6903 1.1982 -2.1759
O -1.1625 0.5334 0.2633
H 0.4157 -1.2754 -0.9588
H -0.3304 1.0427 2.0796
H 1.8245 -0.1924 -1.0662
H 0.5433 1.6439 -0.0696
N 1.2867 -0.7133 0.8835
C -0.8254 0.1929 1.5993
H -0.4335 -1.8901 1.2112
C 0.0807 -1.0210 1.6385
H 0.3616 -1.2459 2.6659
H -1.7611 -0.0116 2.1131
C 0.9272 -0.4211 -0.4982
O 2.0541 -1.9285 0.8530
H -1.9955 1.4252 -3.1035
O 0.4994 1.3861 -2.7443
H -2.3458 0.9783 -1.4499
C 0.0065 0.7888 -0.4956
C -0.3673 1.1548 -1.9225

## O=C(Oc1ncccc1O)c1cccc(/C=N\O)n1, C12H9N3O4

Frequencies (harmonic, cm-1): 21, 34, 58, 78, 99, 135, 148, 177, 188, 237, 304, 316, 328, 392, 425, 439, 451, 487, 493, 523, 562, 578, 593, 613, 630, 685, 742, 746, 758, 776, 796, 818, 821, 842, 874, 880, 884, 944, 946, 967, 993, 1006, 1019, 1031, 1083, 1114, 1123, 1166, 1180, 1200, 1238, 1263, 1280, 1286, 1311, 1342, 1374, 1377, 1459, 1478, 1487, 1508, 1560, 1604, 1625, 1638, 1639, 1649, 1785, 3184, 3194, 3199, 3207, 3213, 3221, 3237, 3363, 3641
Zero-point energy: 532.7 kJ/mol
Entropy at 298.15 K (vibrations below 60 cm^-1 counted as 60): 521.8 J/(mol K)
Rotational constants (GHz): 0.921, 0.189, 0.162

28
O=C(Oc1ncccc1O)c1cccc(/C=N\O)n1
C -1.7720 2.3308 -3.6933
C -0.4960 1.0523 -0.5429
C 2.0558 -3.4292 2.1263
H -0.1377 2.0461 1.3209
H 1.3851 -2.1329 -0.5840
H 2.6615 -4.2323 1.7325
C -1.3306 2.2770 -2.3006
C -1.3507 3.4387 -1.5144
O -1.4518 0.1326 -4.2037
N 0.5061 -1.3355 3.0663
C -0.9248 3.3702 -0.2022
H -0.9332 4.2499 0.4245
N -1.8351 1.3855 -4.5691
H -1.1705 0.1519 -3.2614
O 2.1102 -2.4396 -0.0173
H -1.6978 4.3677 -1.9431
O -0.2188 -1.3135 -0.7286
C 0.8767 -2.3253 3.8809
C 0.8975 -1.3863 1.8131
H 1.9484 -4.1668 4.1434
O 0.5503 -0.2338 1.1012
C -0.0537 -0.3038 -0.0912
C 1.6739 -2.4109 1.2610
C -0.4804 2.1508 0.3041
N -0.9118 1.1050 -1.8098
C 1.6599 -3.3877 3.4540
H 0.5377 -2.2516 4.9042
H -2.0980 3.2908 -4.0707

## C=CC[C@@H](C=C)O/C=C\C=O, C9H12O2

Frequencies (harmonic, cm-1): 26, 58, 77, 91, 106, 125, 145, 210, 251, 301, 356, 377, 396, 448, 496, 587, 645, 684, 726, 794, 865, 938, 944, 955, 962, 985, 991, 1019, 1022, 1027, 1061, 1067, 1140, 1180, 1187, 1260, 1277, 1292, 1318, 1324, 1375, 1384, 1393, 1455, 1459, 1463, 1479, 1677, 1693, 1697, 1733, 2970, 3004, 3042, 3094, 3142, 3154, 3156, 3165, 3168, 3220, 3237, 3253
Zero-point energy: 497.2 kJ/mol
Entropy at 298.15 K (vibrations below 60 cm^-1 counted as 60): 463.7 J/(mol K)
Rotational constants (GHz): 1.398, 0.607, 0.461

23
C=CC[C@@H](C=C)O/C=C\C=O
C 0.5528 0.9237 -1.4544
C -2.4665 1.1486 -0.4613
H -0.6709 -0.4181 1.9916
H 2.1209 -3.4489 1.7998
C -0.6712 -0.5730 -0.1240
C 1.1166 -3.0700 1.6796
H -3.5075 1.4005 -0.5961
O 0.2523 0.5150 -0.2077
H -1.7531 1.9595 -0.4316
H 1.7189 -1.0935 1.3497
C -0.4804 -1.1997 1.2527
C 1.8918 2.8286 -0.6446
H -0.4025 -1.3112 -0.8886
C 1.3275 1.9927 -1.6985
H 0.3034 -3.7786 1.7725
H 1.6415 2.5408 0.3885
C -2.0842 -0.1200 -0.3364
H 1.5481 2.2529 -2.7225
H -2.8190 -0.9167 -0.3686
H 0.1348 0.3290 -2.2595
H -1.2375 -1.9734 1.3885
O 2.5979 3.7931 -0.8642
C 0.8862 -1.7814 1.4352

## C#CC[C@@H](O)C(=O)CC(=C)C, C9H12O2

Frequencies (harmonic, cm-1): 21, 36, 61, 104, 137, 145, 180, 219, 305, 333, 373, 378, 413, 429, 451, 500, 506, 622, 644, 659, 691, 768, 772, 842, 927, 951, 964, 973, 1000, 1038, 1061, 1075, 1114, 1157, 1197, 1240, 1282, 1306, 1319, 1336, 1373, 1420, 1451, 1457, 1476, 1482, 1490, 1500, 1703, 1755, 2174, 3032, 3046, 3057, 3063, 3093, 3105, 3132, 3133, 3144, 3235, 3460, 3701
Zero-point energy: 496.5 kJ/mol
Entropy at 298.15 K (vibrations below 60 cm^-1 counted as 60): 460.1 J/(mol K)
Rotational constants (GHz): 1.256, 0.931, 0.630

23
C#CC[C@@H](O)C(=O)CC(=C)C
C -0.4526 -1.2734 -0.9133
C -0.2394 0.2048 -1.2238
H 2.2447 2.6493 -0.4885
H -2.0310 -2.6287 -0.5356
H -0.2945 2.1840 -0.5041
O -0.2280 -2.0257 -2.0731
O -0.1124 0.5407 -2.3839
C 1.2198 1.0912 0.5615
H 3.3129 1.4612 0.2741
H 2.3413 0.5020 2.2434
C -2.1424 -1.1890 0.9709
H -0.1322 -1.3804 -2.7880
C 1.3657 0.5753 1.7831
H 0.2526 -1.5721 -0.1336
H -2.5323 -0.6558 3.1398
C -2.3432 -0.9033 2.1247
C -0.1441 1.1890 -0.0853
C 2.3722 1.5910 -0.2556
H -2.6024 -1.0643 -1.0802
H 0.5143 0.2164 2.3450
H -0.9166 0.9771 0.6514
C -1.8866 -1.5552 -0.4188
H 2.4340 1.0660 -1.2102

## CP(C)O[C@@H](CN(CBr)c1cnn(C(=O)O)n1)c1nc(CO)c[nH]1, C12H18BrN6O4P

Frequencies (harmonic, cm-1): 16, 26, 29, 35, 39, 43, 53, 58, 71, 87, 94, 110, 130, 143, 163, 172, 188, 195, 215, 230, 260, 272, 292, 304, 329, 337, 379, 380, 416, 452, 461, 466, 498, 552, 572, 603, 625, 634, 654, 655, 664, 679, 692, 715, 722, 738, 753, 758, 762, 789, 830, 843, 856, 872, 899, 916, 962, 970, 975, 977, 982, 1009, 1012, 1042, 1068, 1101, 1107, 1120, 1181, 1192, 1207, 1228, 1257, 1276, 1295, 1300, 1305, 1313, 1326, 1333, 1348, 1353, 1363, 1375, 1390, 1404, 1420, 1426, 1452, 1454, 1464, 1466, 1474, 1483, 1487, 1496, 1511, 1511, 1576, 1616, 1618, 1890, 2992, 3020, 3026, 3034, 3068, 3108, 3113, 3127, 3130, 3131, 3134, 3140, 3216, 3279, 3281, 3665, 3666, 3817
Zero-point energy: 848.1 kJ/mol
Entropy at 298.15 K (vibrations below 60 cm^-1 counted as 60): 721.1 J/(mol K)
Rotational constants (GHz): 0.210, 0.139, 0.095

42
CP(C)O[C@@H](CN(CBr)c1cnn(C(=O)O)n1)c1nc(CO)c[nH]1
C 0.7574 -3.0971 -1.7845
H -1.4800 0.7335 -1.7880
O -0.6582 -4.6317 1.3466
C -1.9437 1.5709 0.5154
N -1.1472 -1.9354 0.8656
H 0.1320 -3.3268 -0.9231
H 1.0995 5.4200 -2.1129
Br -3.9039 1.5801 0.0776
H -1.2399 -0.9735 -1.3715
C 0.5553 0.2023 -1.3683
C -0.9443 0.0467 -1.1328
N -1.3199 0.3424 0.2464
H -2.3169 -3.7369 3.6766
H 1.8648 -2.9291 0.8345
P 2.1011 -1.9319 -1.3625
N 2.0316 1.8196 -0.1759
O 1.2786 -0.7114 -0.5653
C -1.5735 -0.7048 1.1005
N -1.5822 -2.6189 1.9296
H -1.9091 1.8246 1.5678
H 1.3398 5.7932 -0.4037
H 2.8941 3.6369 0.5921
H -1.5270 2.3591 -0.0964
C 2.1539 3.1836 -0.0407
H 3.4547 -2.1393 0.6375
C 1.1820 3.7163 -0.8401
H -2.7956 0.1104 2.8355
H -1.0307 4.7163 -1.4459
O -1.8498 -4.4655 3.2359
H 0.7500 0.0200 -2.4330
H 1.2250 -4.0116 -2.1544
C 2.6947 -2.7486 0.1515
C 1.0061 1.5877 -1.0223
H 3.1457 -3.7024 -0.1231
C -2.2836 -0.6901 2.3335
H 2.5527 1.0945 0.2842
H 0.1497 -2.6944 -2.5954
O -0.5728 5.3580 -0.8963
C 0.8147 5.1381 -1.0952
C -1.3064 -4.0005 2.1184
N 0.4650 2.7067 -1.4501
N -2.2638 -1.9112 2.8324